**Effects of one substituent (calculated, gas phase, 298.15 K, machine-learned potential, ±0.5 kcal/mol)**

Bond dissociation enthalpy

substituent: molecule, product, bond dissociation enthalpy (kcal/mol)
H: CC(C)(C)C(N)C(=O)O, CC(C)(C)[C](N)C(=O)O + [H], 80.2
2-oxopropyl: CC(=O)CNC(C(=O)O)C(C)(C)C, CC(=O)CN[C](C(=O)O)C(C)(C)C + [H], 82.1
dimethylamino: CN(C)NC(C(=O)O)C(C)(C)C, CN(C)N[C](C(=O)O)C(C)(C)C + [H], 84.6
2-hydroxyethyl: CC(C)(C)C(NCCO)C(=O)O, CC(C)(C)[C](NCCO)C(=O)O + [H], 85.8
isopropenyl: C=C(C)NC(C(=O)O)C(C)(C)C, C=C(C)N[C](C(=O)O)C(C)(C)C + [H], 88.2
trifluoromethyl: CC(C)(C)C(NC(F)(F)F)C(=O)O, CC(C)(C)[C](NC(F)(F)F)C(=O)O + [H], 92.8

isopropyl: COC(=O)CNC(=O)NCC(C)C, COC(=O)[CH]NC(=O)NCC(C)C + [H], 82.6
tert-butyl: COC(=O)CNC(=O)NCC(C)(C)C, COC(=O)[CH]NC(=O)NCC(C)(C)C + [H], 82.9
vinyl: C=CCNC(=O)NCC(=O)OC, C=CCNC(=O)N[CH]C(=O)OC + [H], 83.0
methyl: CCNC(=O)NCC(=O)OC, CCNC(=O)N[CH]C(=O)OC + [H], 83.0
cyclopropyl: COC(=O)CNC(=O)NCC1CC1, COC(=O)[CH]NC(=O)NCC1CC1 + [H], 83.1
amino: COC(=O)CNC(=O)NCN, COC(=O)[CH]NC(=O)NCN + [H], 83.3
acetamido: COC(=O)CNC(=O)NCNC(C)=O, COC(=O)[CH]NC(=O)NCNC(C)=O + [H], 83.5
acetoxy: COC(=O)CNC(=O)NCOC(C)=O, COC(=O)[CH]NC(=O)NCOC(C)=O + [H], 83.7
methylsulfonyl: COC(=O)CNC(=O)NCS(C)(=O)=O, COC(=O)[CH]NC(=O)NCS(C)(=O)=O + [H], 83.9
carbamoyl: COC(=O)CNC(=O)NCC(N)=O, COC(=O)[CH]NC(=O)NCC(N)=O + [H], 84.0
bromo: COC(=O)CNC(=O)NCBr, COC(=O)[CH]NC(=O)NCBr + [H], 84.3
hydroxymethyl: COC(=O)CNC(=O)NCCO, COC(=O)[CH]NC(=O)NCCO + [H], 85.0

Proton affinity

substituent: molecule, product, proton affinity (kcal/mol)
bromo: OC(CBr)CC1CC1, [OH2+]C(CBr)CC1CC1, 195.8
nitro: O=[N+]([O-])CC(O)CC1CC1, O=[N+]([O-])CC([OH2+])CC1CC1, 196.4
mercapto: OC(CS)CC1CC1, [OH2+]C(CS)CC1CC1, 198.0
methyl: CCC(O)CC1CC1, CCC([OH2+])CC1CC1, 198.5
ethynyl: C#CCC(O)CC1CC1, C#CCC([OH2+])CC1CC1, 198.9
isopropyl: CC(C)CC(O)CC1CC1, CC(C)CC([OH2+])CC1CC1, 200.5
methylthio: CSCC(O)CC1CC1, CSCC([OH2+])CC1CC1, 202.4
methoxy: COCC(O)CC1CC1, COCC([OH2+])CC1CC1, 203.7
methylsulfonyl: CS(=O)(=O)CC(O)CC1CC1, CS(=O)(=O)CC([OH2+])CC1CC1, 205.4
carboxy: O=C(O)CC(O)CC1CC1, O=C(O)CC([OH2+])CC1CC1, 206.9
benzyl: OC(CCc1ccccc1)CC1CC1, [OH2+]C(CCc1ccccc1)CC1CC1, 206.9
hydroxymethyl: OCCC(O)CC1CC1, OCCC([OH2+])CC1CC1, 212.5